**Heart of single atoms of H, O and S, H6S7O7, computed**

Start (Å):
S 0.11 1.26 0.09
O 0.47 2.37 -0.05
H 1.66 2.90 0.01
S 2.82 2.82 0.06
O 3.72 2.08 0.07
H 4.00 1.00 -0.06
S 3.74 -0.23 0.08
O 2.88 -1.12 -0.02
H 2.00 -1.98 0.03
S 1.05 -2.84 0.04
O 0.21 -3.83 0.01
H -0.96 -2.84 0.05
S -2.04 -1.96 -0.01
O -2.90 -1.07 0.02
H -3.78 -0.32 0.09
S -4.01 0.88 -0.03
O -3.72 2.23 0.01
H -2.79 2.85 -0.05
S -1.59 3.03 0.01
O -0.48 2.39 -0.01

Relaxed: S2O2, H2SO and 4 HSO
Energy released: 7423 kJ/mol, ±2%

Heated to 2200 K, 1.5 ps at each temperature: H2S2O2, H2SO, 2 HSO and 2 SO

---

**Spring of single atoms of S, S25**

Start (Å):
S 2.79 0.03 -0.02
S 2.21 1.62 0.36
S 0.69 2.53 0.84
S -0.98 2.71 1.08
S -2.28 1.41 1.44
S -2.72 -0.28 1.87
S -1.95 -1.80 2.29
S -0.59 -2.83 2.60
S 1.25 -2.46 2.95
S 2.44 -1.21 3.35
S 2.88 0.47 3.65
S 1.93 2.03 4.14
S 0.31 2.66 4.53
S -1.38 2.40 4.84
S -2.54 1.12 5.21
S -2.62 -0.66 5.41
S -1.65 -2.18 5.94
S -0.07 -2.77 6.37
S 1.63 -2.15 6.54
S 2.67 -0.85 7.05
S 2.64 0.85 7.45
S 1.40 2.40 7.84
S -0.23 2.70 8.12
S -1.78 2.00 8.43
S -2.75 0.58 8.98

Relaxed: S8, 2 S4 and 3 S3
Energy released: 39.1 eV, ±2%

Relaxed positions (Å):
S 1.55 3.99 1.06
S 1.85 4.89 2.70
S -0.07 5.64 3.27
S -1.23 5.06 1.88
S -0.46 0.94 0.76
S -2.02 0.13 1.51
S -1.76 -1.43 2.60
S -0.13 -5.91 4.89
S 0.02 -4.53 3.58
S 1.57 -1.31 3.38
S 2.98 -0.26 2.63
S 3.22 1.51 3.37
S -0.04 1.92 4.05
S -1.85 2.57 4.31
S -2.81 1.01 5.63
S -1.44 -0.33 5.84
S -2.45 -3.74 5.31
S -1.81 -5.36 6.08
S 0.84 -2.68 6.67
S 2.69 -2.19 6.91
S 3.17 -0.41 6.38
S 1.09 2.71 5.82
S -0.23 3.65 6.86
S -1.15 2.04 8.15
S -0.23 0.42 7.61

Heated to 2200 K, 1.5 ps at each temperature: S4, 5 S3 and 3 S2

---

**Stick-man of single atoms of C and N, C8N10**

Start (Å):
C (1.51, 0.03, -0.11); N (-0.68, 1.22, -0.01); C (-1.33, -0.07, -0.03); N (-0.71, -1.13, -0.03); C (0.56, -1.07, -0.09); N (0.02, -2.76, 0.04); N (-0.03, -4.02, 0.14); N (0.03, -5.40, -0.04); N (-3.23, -1.25, -0.00); C (-1.86, -1.86, -0.07); N (1.95, -2.13, -0.06); C (3.10, -1.65, 0.05); C (-2.28, -9.04, 0.05); C (-1.52, -8.11, -0.07); N (-1.05, -6.95, 0.08); N (0.95, -6.91, 0.07); C (1.69, -7.90, 0.12); N (2.22, -9.02, -0.00)

Relaxed: C5N4 and C3N6
Energy released: 578 kcal/mol, ±2%

Relaxed positions (Å):
C (2.94, 0.26, -1.83); N (0.20, 1.22, 0.83); C (0.69, 0.46, 0.12); N (1.29, -0.43, -0.72); C (2.73, -0.51, -0.77); N (1.62, -4.21, 0.11); N (0.65, -4.76, 0.23); N (-0.52, -5.19, 0.41); N (-0.07, -2.29, -1.74); C (0.55, -1.43, -1.27); N (3.45, -1.21, 0.14); C (4.08, -1.83, 0.93); C (-3.28, -8.98, 0.51); C (-4.62, -8.72, 0.89); N (-5.75, -8.66, 1.17); N (-0.53, -6.58, 0.19); C (-1.62, -7.14, 0.38); N (-2.47, -8.01, 0.46)

Heated to 2200 K, 1.5 ps at each temperature: C5N4, CN4 and C2N2

---

**Wheel of single atoms of C and O, C13O14**

Start (Å):
O (3.91, 0.05, 0.03); C (3.60, 1.36, -0.02); O (3.05, 2.46, 0.03); C (2.04, 3.40, 0.04); O (0.59, 3.76, -0.04); C (-0.57, 3.84, 0.01); O (-2.08, 3.44, -0.16); C (-2.99, 2.56, -0.00); O (-3.63, 1.36, 0.02); C (-4.13, -0.03, -0.06); O (-3.65, -1.30, 0.01); C (-2.89, -2.39, -0.10); O (-1.95, -3.43, -0.00); C (-0.63, -3.83, -0.03); O (0.63, -3.78, 0.02); C (2.06, -3.48, 0.02); O (3.00, -2.43, 0.06); C (3.72, -1.19, -0.03); O (-2.61, 0.05, -0.07); C (-1.30, 0.07, -0.01); O (0.08, 0.02, -0.06); C (1.26, 0.10, 0.14); O (2.63, 0.01, 0.03); C (0.03, -2.58, 0.03); O (-0.00, -1.34, -0.05); C (-0.08, 1.32, -0.07); O (-0.07, 2.72, -0.15)

Relaxed: 3 CO2, 2 C2O and 6 CO
Energy released: 9931 kJ/mol, ±2%

Relaxed positions (Å):
O 5.64 0.53 0.67
C 5.44 1.67 0.60
O 5.24 2.81 0.53
C 2.87 5.10 0.04
O 2.29 4.13 -0.01
C -0.96 3.14 -0.30
O -4.93 5.06 -1.06
C -5.80 5.02 -0.28
O -6.66 4.99 0.49
C -4.62 2.01 -0.07
O -4.17 -1.47 0.81
C -3.53 -2.37 0.45
O -2.92 -3.28 0.09
C -0.61 -5.68 0.39
O 2.77 -5.77 -0.04
C 3.34 -6.72 0.17
O 2.86 -1.95 0.20
C 3.78 -2.59 0.11
O -3.83 1.33 -0.51
C -1.01 -0.80 -0.38
O 0.97 -0.36 -1.87
C 1.75 1.01 1.21
O 2.65 1.20 1.87
C -0.17 -4.58 -0.28
O 0.23 -3.66 -0.85
C 0.06 -0.55 -1.18
O -0.62 2.53 -1.18

Heated to 2200 K, 1.5 ps at each temperature: C3O, 3 CO2 (carbon dioxide) and 7 CO